Bond dissociation enthalpies (calculated, isolated molecules, 298.15 K, some bonds left out, from a machine-learned potential, ±0.5 kcal/mol):

COc1ccc(N(C(=O)O)N(C)C)cc1

bond: radicals formed; bond dissociation enthalpy (kcal/mol)
- C-H: COc1c[c]c(N(C(=O)O)N(C)C)cc1 + hydrogen atom ([H]); 111.3
- C-H: COc1[c]cc(N(C(=O)O)N(C)C)cc1 + hydrogen atom ([H]); 111.3
- C-O: COc1ccc(N([C]=O)N(C)C)cc1 + hydroxyl radical ([OH]); 103.7
- C-O: methoxy radical (C[O]) + CN(C)N(C(=O)O)c1cc[c]cc1; 101.8
- C-H: [CH2]Oc1ccc(N(C(=O)O)N(C)C)cc1 + hydrogen atom ([H]); 97.5
- C-H: [CH2]N(C)N(C(=O)O)c1ccc(OC)cc1 + hydrogen atom ([H]); 94.6
- C-N: COc1cc[c]cc1 + CN(C)[N]C(=O)O; 80.7
- C-N: COc1ccc([N]N(C)C)cc1 + O=[C]O; 72.6
- C-N: C[N]N(C(=O)O)c1ccc(OC)cc1 + methyl radical ([CH3]); 70.6
- C-O: methyl radical ([CH3]) + CN(C)N(C(=O)O)c1ccc([O])cc1; 62.1
- N-N: COc1ccc([N]C(=O)O)cc1 + C[N]C; 51.2

COc1ccc(COC=CS(C)(=O)=O)cc1

- C-H: COc1[c]cc(COC=CS(C)(=O)=O)cc1 + hydrogen atom ([H]); 112.8
- C-H: COc1c[c]c(COC=CS(C)(=O)=O)cc1 + hydrogen atom ([H]); 112.6
- C-H: COc1ccc(COC=[C]S(C)(=O)=O)cc1 + hydrogen atom ([H]); 111.7
- C-H: COc1ccc(CO[C]=CS(C)(=O)=O)cc1 + hydrogen atom ([H]); 109.5
- C-O: COc1ccc(C[O])cc1 + [CH]=CS(C)(=O)=O; 104.0
- C-H: [CH2]S(=O)(=O)C=COCc1ccc(OC)cc1 + hydrogen atom ([H]); 104.0
- C-C: COc1cc[c]cc1 + [CH2]OC=CS(C)(=O)=O; 103.7
- C-O: methoxy radical (C[O]) + CS(=O)(=O)C=COCc1cc[c]cc1; 102.4
- C-H: [CH2]Oc1ccc(COC=CS(C)(=O)=O)cc1 + hydrogen atom ([H]); 98.0
- C-H: COc1ccc([CH]OC=CS(C)(=O)=O)cc1 + hydrogen atom ([H]); 87.1
- C-S: [CH]=COCc1ccc(OC)cc1 + C[S](=O)=O; 84.9
- C-S: COc1ccc(COC=C[S](=O)=O)cc1 + methyl radical ([CH3]); 72.3
- C-O: methyl radical ([CH3]) + CS(=O)(=O)C=COCc1ccc([O])cc1; 65.8
- C-O: [CH2]c1ccc(OC)cc1 + CS(=O)(=O)C=C[O]; 59.5

NC(=O)CC(=O)OC(=O)CCF

- N-H: [NH]C(=O)CC(=O)OC(=O)CCF + hydrogen atom ([H]); 113.1
- C-F: [CH2]CC(=O)OC(=O)CC(N)=O + fluorine atom ([F]); 111.7
- C-H: NC(=O)CC(=O)OC(=O)C[CH]F + hydrogen atom ([H]); 100.1
- C-N: amino radical ([NH2]) + O=[C]CC(=O)OC(=O)CCF; 99.9
- C-H: NC(=O)CC(=O)OC(=O)[CH]CF + hydrogen atom ([H]); 95.0
- C-H: NC(=O)[CH]C(=O)OC(=O)CCF + hydrogen atom ([H]); 92.3
- C-O: NC(=O)CC([O])=O + O=[C]CCF; 91.2
- C-O: NC(=O)C[C]=O + [O]C(=O)CCF; 90.4
- C-C: NC(=O)CC(=O)O[C]=O + [CH2]CF; 90.2
- C-C: [CH2]C(=O)OC(=O)CC(N)=O + [CH2]F; 87.2
- C-C: [CH2]C(N)=O + O=[C]OC(=O)CCF; 86.2
- C-C: N[C]=O + [CH2]C(=O)OC(=O)CCF; 81.8

CC(=O)CCC(O)C#N

- C-C: CC(=O)CC[CH]O + [C]#N; 112.8
- O-H: CC(=O)CCC([O])C#N + hydrogen atom ([H]); 108.9
- C-H: CC(=O)C[CH]C(O)C#N + hydrogen atom ([H]); 99.2
- C-H: [CH2]C(=O)CCC(O)C#N + hydrogen atom ([H]); 96.6
- C-H: CC(=O)[CH]CC(O)C#N + hydrogen atom ([H]); 92.7
- C-C: [CH2]C(C)=O + [CH2]C(O)C#N; 88.9
- C-C: methyl radical ([CH3]) + N#CC(O)CC[C]=O; 87.4
- C-O: CC(=O)CC[CH]C#N + hydroxyl radical ([OH]); 87.0
- C-C: acetyl radical (C[C]=O) + [CH2]CC(O)C#N; 86.2
- C-H: CC(=O)CC[C](O)C#N + hydrogen atom ([H]); 84.6
- C-C: [CH2]CC(C)=O + N#C[CH]O; 81.3

Cn1ncc(NO)n1

- C-H: Cn1n[c]c(NO)n1 + hydrogen atom ([H]); 120.5
- C-H: [CH2]n1ncc(NO)n1 + hydrogen atom ([H]); 93.6
- C-N: Cn1n[c]cn1 + [NH]O; 89.9
- C-N: methyl radical ([CH3]) + ONC1=N[N]N=C1; 83.2
- N-H: Cn1ncc([N]O)n1 + hydrogen atom ([H]); 76.4
- O-H: Cn1ncc(N[O])n1 + hydrogen atom ([H]); 73.4
- N-O: Cn1ncc([NH])n1 + hydroxyl radical ([OH]); 48.8

OCC1COC(Cc2ccccc2)C1

- C-H: OCC1COC(Cc2cc[c]cc2)C1 + hydrogen atom ([H]); 112.8
- C-H: OCC1COC(Cc2c[c]ccc2)C1 + hydrogen atom ([H]); 112.5
- C-H: OCC1COC(Cc2[c]cccc2)C1 + hydrogen atom ([H]); 112.3
- C-C: [CH2]C1CC(CO)CO1 + phenyl radical ([c]1ccccc1); 104.1
- O-H: [O]CC1COC(Cc2ccccc2)C1 + hydrogen atom ([H]); 103.9
- C-H: OCC1[CH]C(Cc2ccccc2)OC1 + hydrogen atom ([H]); 99.1
- C-H: OC[C]1COC(Cc2ccccc2)C1 + hydrogen atom ([H]); 96.1
- C-H: OCC1[CH]OC(Cc2ccccc2)C1 + hydrogen atom ([H]); 94.4
- C-H: O[CH]C1COC(Cc2ccccc2)C1 + hydrogen atom ([H]); 94.2
- C-O: hydroxyl radical ([OH]) + [CH2]C1COC(Cc2ccccc2)C1; 93.9
- C-H: OCC1CO[C](Cc2ccccc2)C1 + hydrogen atom ([H]); 92.8
- C-H: OCC1COC([CH]c2ccccc2)C1 + hydrogen atom ([H]); 89.4
- C-C: [CH2]O + [CH]1COC(Cc2ccccc2)C1; 85.3
- C-C: OCC1C[CH]OC1 + benzyl radical ([CH2]c1ccccc1); 74.5

CC(=O)OC(C)C(C)=O

- C-H: [CH2]C(OC(C)=O)C(C)=O + hydrogen atom ([H]); 102.5
- C-H: [CH2]C(=O)OC(C)C(C)=O + hydrogen atom ([H]); 98.7
- C-O: acetyl radical (C[C]=O) + CC(=O)C(C)[O]; 98.6
- C-H: [CH2]C(=O)C(C)OC(C)=O + hydrogen atom ([H]); 96.7
- C-C: methyl radical ([CH3]) + CC(=O)C(C)O[C]=O; 95.3
- C-H: C[C](OC(C)=O)C(C)=O + hydrogen atom ([H]); 89.8
- C-C: CC(=O)OC(C)[C]=O + methyl radical ([CH3]); 85.5
- C-C: CC(=O)[CH]OC(C)=O + methyl radical ([CH3]); 81.4
- C-C: C[CH]OC(C)=O + acetyl radical (C[C]=O); 81.0
- C-O: CC([O])=O + C[CH]C(C)=O; 80.2

CC(C)C(O)C=CC1CO1

- C-H: CC(C)C(O)C=[C]C1CO1 + hydrogen atom ([H]); 110.1
- C-H: CC(C)C(O)[C]=CC1CO1 + hydrogen atom ([H]); 109.6
- C-C: [CH]=CC(O)C(C)C + [CH]1CO1; 108.4
- O-H: CC(C)C([O])C=CC1CO1 + hydrogen atom ([H]); 106.8
- C-H: CC(C)C(O)C=CC1[CH]O1 + hydrogen atom ([H]); 103.3
- C-H: [CH2]C(C)C(O)C=CC1CO1 + hydrogen atom ([H]); 101.8
- C-C: CC(C)[CH]O + [CH]=CC1CO1; 99.6
- C-H: C[C](C)C(O)C=CC1CO1 + hydrogen atom ([H]); 98.4
- C-H: CC(C)C(O)C=C[C]1CO1 + hydrogen atom ([H]); 94.1
- C-C: methyl radical ([CH3]) + C[CH]C(O)C=CC1CO1; 90.1
- C-O: CC(C)[CH]C=CC1CO1 + hydroxyl radical ([OH]); 81.3
- C-H: CC(C)[C](O)C=CC1CO1 + hydrogen atom ([H]); 76.4
- C-C: isopropyl radical (C[CH]C) + O[CH]C=CC1CO1; 66.9